Computed positions (Å), relaxed molecules. Atoms in the order of the SMILES, hydrogens last

CC(=O)C/C=N\CC(=O)O

C1: at (-3.07, 1.37, 0.60)
C2: at (-2.34, 0.11, 0.20)
O3: at (-2.93, -0.91, -0.08)
C4: at (-0.83, 0.19, 0.19)
C5: at (-0.17, -0.99, -0.45)
N6: at (1.09, -1.15, -0.59)
C7: at (1.98, -0.12, -0.10)
C8: at (3.44, -0.52, -0.31)
O9: at (4.35, 0.17, 0.04)
O10: at (3.61, -1.70, -0.92)
H11: at (-2.65, 1.78, 1.52)
H12: at (-2.93, 2.12, -0.18)
H13: at (-4.12, 1.16, 0.72)
H14: at (-0.52, 1.12, -0.30)
H15: at (-0.49, 0.30, 1.23)
H16: at (-0.82, -1.78, -0.81)
H17: at (1.85, 0.07, 0.96)
H18: at (1.83, 0.83, -0.62)
H19: at (2.71, -2.05, -1.09)

Double bonds: C2=O3, C5=N6, C8=O9

Nc1ccc(CC[C@@H](Cl)[N+](=O)[O-])cc1

N1: at (1.03, -3.72, 1.42)
C2: at (0.39, -2.57, 0.96)
C3: at (0.32, -1.42, 1.76)
C4: at (-0.26, -0.26, 1.28)
C5: at (-0.79, -0.19, -0.01)
C6: at (-1.36, 1.09, -0.56)
C7: at (-0.44, 1.77, -1.57)
C8: at (0.88, 2.17, -0.97)
Cl9: at (1.94, 2.93, -2.15)
N10: at (0.66, 3.16, 0.15)
O11: at (1.10, 2.86, 1.25)
O12: at (0.02, 4.17, -0.11)
C13: at (-0.72, -1.34, -0.80)
C14: at (-0.15, -2.51, -0.33)
H15: at (1.06, -3.81, 2.42)
H16: at (0.71, -4.57, 0.99)
H17: at (0.73, -1.45, 2.77)
H18: at (-0.29, 0.62, 1.92)
H19: at (-2.31, 0.89, -1.06)
H20: at (-1.58, 1.78, 0.26)
H21: at (-0.91, 2.66, -1.99)
H22: at (-0.22, 1.09, -2.39)
H23: at (1.42, 1.35, -0.50)
H24: at (-1.13, -1.32, -1.80)
H25: at (-0.11, -3.39, -0.96)

Double bond: N10=O11
Aromatic bonds: C2:C3, C2:C14, C3:C4, C4:C5, C5:C13, C13:C14

COC(=O)C(=C=O)CSC

C1: at (-0.43, 0.99, -2.85)
O2: at (0.40, 0.95, -1.68)
C3: at (0.20, -0.11, -0.89)
O4: at (-0.61, -0.97, -1.11)
C5: at (1.09, -0.10, 0.28)
C6: at (1.93, 0.92, 0.40)
O7: at (2.68, 1.78, 0.53)
C8: at (1.00, -1.18, 1.32)
S9: at (0.11, -0.72, 2.83)
C10: at (-1.50, -0.33, 2.11)
H11: at (-0.26, 0.11, -3.46)
H12: at (-1.48, 1.03, -2.56)
H13: at (-0.14, 1.89, -3.38)
H14: at (0.50, -2.03, 0.85)
H15: at (1.98, -1.50, 1.65)
H16: at (-1.43, 0.53, 1.45)
H17: at (-2.16, -0.10, 2.94)
H18: at (-1.89, -1.18, 1.56)

Double bonds: C3=O4, C5=C6, C6=O7